**Enthalpies of isomers (calculated, isolated molecules, 298.15 K)**

C15H21FN2O5 (±1.4 kJ/mol)

| isomer | relative enthalpy (kJ/mol) |
| --- | --- |
| CCc1oc(O[C@@H](F)/C=N/O)c(OC)c1CC(=O)N1CCCC1 | 0 |
| CCc1oc(O[C@@H](F)/C=N\O)c(OC)c1CC(=O)N1CCCC1 | 3 |

C13H10OS (±1 kJ/mol)

| isomer | relative enthalpy (kJ/mol) |
| --- | --- |
| O=Cc1cccc(/C=C\c2cccs2)c1 | 15 |
| O=Cc1cccc(/C=C/c2cccs2)c1 | 0 |

C11H14FNO (±3 kJ/mol)

| isomer | relative enthalpy (kJ/mol) |
| --- | --- |
| NC[C@@H](CC=O)Cc1ccc(F)cc1 | 85 |
| Nc1ccc([C@@H](CC=O)CCF)cc1 | 69 |
| CO/C(CCF)=N/Cc1ccccc1 | 119 |
| C/N=C(\CCOC)c1ccc(F)cc1 | 163 |
| C/N=C(/CCCO)c1ccc(F)cc1 | 119 |
| CN(C)CO/C=C\c1ccc(F)cc1 | 177 |
| Cc1ccc(CC(=O)N(C)CF)cc1 | 20 |
| CN(CCc1ccccc1)C(=O)CF | 53 |
| Cc1ccc(CNC(=O)CCF)cc1 | 6 |
| CN(CF)C(=O)CCc1ccccc1 | 27 |
| CN(C)C[C@@H](C=O)c1ccc(F)cc1 | 137 |
| CC(=O)NCCCc1ccc(F)cc1 | 0 |

C5H10N2 (±0.7 kJ/mol)

| isomer | relative enthalpy (kJ/mol) |
| --- | --- |
| C=CC/C=N\CN | 14 |
| C=CC/C=N/CN | 0 |

C9H8ClFN2OS2 (±1.1 kJ/mol)

| isomer | relative enthalpy (kJ/mol) |
| --- | --- |
| O=CCSc1ncc(F)nc1S[C@@H]1C[C@H]1Cl | 0 |
| O=CCSc1ncc(F)nc1S[C@@H]1C[C@@H]1Cl | 1 |

C10H18N2O2 (±1 kJ/mol)

| isomer | relative enthalpy (kJ/mol) |
| --- | --- |
| CC(=O)N[C@@H]1CC[C@@H](C=O)C[C@@H]1CN | 5 |
| CC(=O)N[C@@H]1CC[C@@H](C=O)C[C@H]1CN | 1 |
| CC(=O)N[C@@H]1CC[C@H](C=O)C[C@H]1CN | 0 |
| CC(=O)N[C@@H]1CC[C@H](C=O)C[C@@H]1CN | 9 |